Calculated conformers of COc1cccc(O[C@@H]2CC[C@H]3CCCCCC[C@@H]3C2)c1 (gas phase, atoms numbered as in the SMILES, hydrogens last, ±0.4 kJ/mol):

{"conformer": "1", "shape": "C1-O2-C3-C4 -179°; C6-C7-O8-C9 -2°; C7-O8-C9-C10 -79°; O8 on C9 equatorial; C13 on C12 equatorial; C18 on C19 equatorial", "relative_energy_kj_per_mol": 0.00}
{"conformer": "2", "shape": "C1-O2-C3-C4 1°; C6-C7-O8-C9 3°; C7-O8-C9-C10 -160°; O8 on C9 equatorial; C13 on C12 equatorial; C18 on C19 equatorial", "relative_energy_kj_per_mol": 1.50}
{"conformer": "3", "shape": "C1-O2-C3-C4 178°; C6-C7-O8-C9 -179°; C7-O8-C9-C10 -161°; O8 on C9 equatorial; C13 on C12 equatorial; C18 on C19 equatorial", "relative_energy_kj_per_mol": 2.15}
{"conformer": "4", "shape": "C1-O2-C3-C4 0°; C6-C7-O8-C9 -178°; C7-O8-C9-C10 -160°; O8 on C9 equatorial; C13 on C12 equatorial; C18 on C19 equatorial", "relative_energy_kj_per_mol": 4.53}
{"conformer": "5", "shape": "C1-O2-C3-C4 -180°; C6-C7-O8-C9 2°; C7-O8-C9-C10 -159°; O8 on C9 equatorial; C13 on C12 equatorial; C18 on C19 equatorial", "relative_energy_kj_per_mol": 4.66}